Calculated electron affinities of radicals (isolated molecules, 298.15 K, machine-learned potential, ±0.02 eV)

radical: anion, electron affinity (eV)
C=CCCC([CH]C#N)C=C: C=CCCC(C=C)[CH-]C#N, 1.644
[CH2]C(=O)NC(C=C)CCC=C: C=CCCC(C=C)NC([CH2-])=O, 1.706
C=CCCC([CH]C(=O)O)C=C: C=CCCC(C=C)[CH-]C(=O)O, 1.886
[CH2]C(=O)OC(C=C)CCC=C: C=CCCC(C=C)OC([CH2-])=O, 1.926
C=CCCC([CH]C(C)=O)C=C: C=CCCC(C=C)[CH-]C(C)=O, 1.956
[CH2]C(=O)CC(C=C)CCC=C: C=CCCC(C=C)CC([CH2-])=O, 2.043
C=CCC[C](C=C)S(C)(=O)=O: C=CCC[C-](C=C)S(C)(=O)=O, 2.050
C=CCCC(C=C)CC[O]: C=CCCC(C=C)CC[O-], 2.061
[CH2]S(=O)(=O)C(C=C)CCC=C: C=CCCC(C=C)S([CH2-])(=O)=O, 2.321
C=CCCC(C=C)[N]C(C)=O: C=CCCC(C=C)[N-]C(C)=O, 2.907
C=CCCC(C=C)CC([O])=O: C=CCCC(C=C)CC(=O)[O-], 3.513